Enthalpies of homolysis, computed (isolated molecules, 298.15 K, from a machine-learned potential, ±0.5 kcal/mol)

CSc1cc(Cc2ccccc2)on1

bond: radicals formed | enthalpy of homolysis (kcal/mol)
C-H: CSc1[c]c(Cc2ccccc2)on1 + [H] | 122.1
C-H: CSc1cc(Cc2cc[c]cc2)on1 + [H] | 113.0
C-H: CSc1cc(Cc2[c]cccc2)on1 + [H] | 112.9
C-H: CSc1cc(Cc2c[c]ccc2)on1 + [H] | 112.8
C-C: CSc1c[c]on1 + [CH2]c1ccccc1 | 99.5
C-H: [CH2]Sc1cc(Cc2ccccc2)on1 + [H] | 95.7
C-S: C[S] + [c]1cc(Cc2ccccc2)on1 | 91.6
C-C: [CH2]c1cc(SC)no1 + [c]1ccccc1 | 91.0
C-H: CSc1cc([CH]c2ccccc2)on1 + [H] | 82.2
C-S: [CH3] + [S]c1cc(Cc2ccccc2)on1 | 72.3

CSc1cc(N(C)C)no1

C-H: CSc1[c]c(N(C)C)no1 + [H] | 120.7
C-N: CSc1c[c]no1 + C[N]C | 102.3
C-H: [CH2]Sc1cc(N(C)C)no1 + [H] | 95.4
C-H: [CH2]N(C)c1cc(SC)on1 + [H] | 92.0
C-S: C[S] + CN(C)c1c[c]on1 | 91.8
C-N: C[N]c1cc(SC)on1 + [CH3] | 75.2
C-S: [CH3] + CN(C)c1cc([S])on1 | 65.3

CSc1cc(NC(C)=O)no1

C-H: CSc1[c]c(NC(C)=O)no1 + [H] | 122.0
C-N: CSc1c[c]no1 + CC([NH])=O | 115.8
N-H: CSc1cc([N]C(C)=O)no1 + [H] | 102.1
C-H: [CH2]C(=O)Nc1cc(SC)on1 + [H] | 98.1
C-H: [CH2]Sc1cc(NC(C)=O)no1 + [H] | 95.8
C-S: C[S] + CC(=O)Nc1c[c]on1 | 92.8
C-C: CSc1cc(N[C]=O)no1 + [CH3] | 89.7
C-N: CSc1cc([NH])no1 + C[C]=O | 86.9
C-S: [CH3] + CC(=O)Nc1cc([S])on1 | 66.1

CSc1cc(O)no1

C-H: CSc1[c]c(O)no1 + [H] | 122.5
C-O: CSc1c[c]no1 + [OH] | 116.9
C-H: [CH2]Sc1cc(O)no1 + [H] | 95.7
C-S: C[S] + Oc1c[c]on1 | 92.4
O-H: CSc1cc([O])no1 + [H] | 91.9
C-S: [CH3] + Oc1cc([S])on1 | 66.3

CSc1cc(OC(C)=O)on1

C-H: CSc1[c]c(OC(C)=O)on1 + [H] | 122.5
C-O: CSc1c[c]on1 + CC([O])=O | 105.2
C-H: [CH2]C(=O)Oc1cc(SC)no1 + [H] | 98.2
C-C: CSc1cc(O[C]=O)on1 + [CH3] | 96.5
C-H: [CH2]Sc1cc(OC(C)=O)on1 + [H] | 96.0
C-S: C[S] + CC(=O)Oc1c[c]no1 | 91.5
C-S: [CH3] + CC(=O)Oc1cc([S])no1 | 72.8
C-O: CSc1cc([O])on1 + C[C]=O | 65.2

Cc1cc(C(C)(C)C)no1

C-H: Cc1[c]c(C(C)(C)C)no1 + [H] | 119.7
C-C: [CH3] + CC(C)(C)c1c[c]on1 | 111.2
C-C: Cc1c[c]no1 + C[C](C)C | 105.0
C-H: [CH2]C(C)(C)c1cc(C)on1 + [H] | 103.0
C-H: [CH2]c1cc(C(C)(C)C)no1 + [H] | 89.4
C-C: C[C](C)c1cc(C)on1 + [CH3] | 77.1